Electron affinities of radicals, calculated (isolated molecules, 298.15 K, from a machine-learned potential, ±0.5 kcal/mol)

radical	anion	electron affinity (kcal/mol)
C=C([S])COC=CCN	C=C([S-])COC=CCN	56.8
C=C(S)COC=CC[NH]	C=C(S)COC=CC[NH-]	23.7
C=C([S])COC=CS(C)=O	C=C([S-])COC=CS(C)=O	63.0
[CH2]S(=O)C=COCC(=C)S	C=C(S)COC=CS([CH2-])=O	46.4